Enthalpies of isomers of C17H26N2O3, calculated (isolated molecules, 298.15 K, ±4 kJ/mol)

isomer	relative enthalpy (kJ/mol)
COC(=O)[C@H]1CCC[C@H]([C@@H](O)[C@H]2CCCCc3cn[nH]c32)C1	0.0
CC(C)[C@H](c1nc(OCO)nc2c1COCC2)C1CCCC1	16.2